Computed positions (Å), relaxed molecules. Atoms in no particular order

17
C5H7NO3S
C -2.240 -0.830 -1.381
O 1.161 0.102 1.061
H -1.999 -1.252 -2.355
O 0.231 1.025 -0.768
S -1.431 -1.799 -0.106
O -1.715 -1.132 1.183
C 1.311 1.417 1.589
N 3.357 2.656 0.512
H 1.496 1.289 2.650
H -3.304 -0.925 -1.185
H -1.923 0.208 -1.310
H 0.929 -2.055 0.010
C 2.448 2.113 0.973
H 0.404 1.994 1.432
H 0.421 -1.495 -1.617
C 0.297 -1.368 -0.544
C 0.555 0.051 -0.140

Bonds of each atom but hydrogen, with their lengths:
C1: H3 1.089, S5 1.794, H10 1.086, H11 1.088
O2: C7 1.425, C17 1.346
O4: C17 1.203
S5: C1 1.794, O6 1.479, C16 1.834
O6: S5 1.479
C7: O2 1.425, H9 1.085, C13 1.469, H14 1.086
N8: C13 1.155
C13: C7 1.469, N8 1.155
C16: S5 1.834, H12 1.085, H15 1.088, C17 1.498
C17: O2 1.346, O4 1.203, C16 1.498

Double bonds: O4=C17, S5=O6
Triple bond: N8#C13

SMILES: C[S@](=O)CC(=O)OCC#N

Atoms in the order of the SMILES: C1, S5, O6, C16, C17, O4, O2, C7, C13, N8


26
C11H13NO
C 0.742 -2.672 2.828
C 1.163 0.954 -2.748
H -2.607 0.697 2.236
H 0.319 -3.073 1.904
H -0.523 1.220 -4.051
H 0.977 0.918 0.638
H 1.462 -1.890 2.584
C -0.892 -0.581 1.956
H 2.955 0.450 -3.552
H -2.553 1.889 0.223
H 2.618 0.771 -1.180
H -1.758 -0.830 3.877
H 1.232 -3.464 3.382
C -1.745 1.189 0.407
H -0.148 -0.922 1.253
H -2.163 1.348 -2.228
C -0.731 1.100 -0.651
O -0.278 -2.170 3.670
N 2.104 0.937 -3.779
H 1.739 0.637 -4.667
C -0.193 1.134 -3.023
C 1.566 0.874 -1.414
C -1.116 1.211 -1.991
C -1.013 -1.157 3.164
C -1.791 0.482 1.553
C 0.634 0.948 -0.388

Bonds of each atom but hydrogen, with their lengths:
C1: H4 1.092, H7 1.091, H13 1.084, O18 1.415
C2: N19 1.396, C21 1.395, C22 1.396
C8: H15 1.079, C24 1.344, C25 1.449
C14: H10 1.085, C17 1.468, C25 1.347
C17: C14 1.468, C23 1.399, C26 1.398
O18: C1 1.415, C24 1.350
N19: C2 1.396, H9 1.006, H20 1.006
C21: C2 1.395, H5 1.083, C23 1.387
C22: C2 1.396, H11 1.083, C26 1.388
C23: H16 1.082, C17 1.399, C21 1.387
C24: C8 1.344, H12 1.082, O18 1.350
C25: H3 1.086, C8 1.449, C14 1.347
C26: H6 1.082, C17 1.398, C22 1.388

Double bonds: C8=C24, C14=C25
Aromatic bonds: C2:C21, C2:C22, C17:C23, C17:C26, C21:C23, C22:C26

SMILES: CO/C=C/C=C\c1ccc(N)cc1

Atoms in the order of the SMILES: C1, O18, C24, C8, C25, C14, C17, C23, C21, C2, N19, C22, C26


18
C2H9O5PSi
H -1.905 -0.895 -0.214
O 2.422 -1.324 0.060
H 2.290 -0.563 -0.526
Si -1.554 1.978 -1.251
H -1.055 2.736 -2.408
H -1.093 0.063 1.044
P 1.269 -1.320 1.123
O 1.555 -2.699 1.816
H 1.322 -2.673 2.747
H -1.490 2.806 -0.031
O 0.896 0.929 -0.669
C -0.957 -0.464 0.098
O 1.176 -0.159 2.011
H -2.949 1.553 -1.486
H -0.334 -0.089 -1.905
O -0.070 -1.570 0.313
H 0.915 1.217 0.255
C -0.436 0.472 -0.974

Bonds of each atom but hydrogen, with their lengths:
O2: H3 0.970, P7 1.568
Si4: H5 1.470, H10 1.476, H14 1.477, C18 1.896
P7: O2 1.568, O8 1.570, O13 1.465, O16 1.585
O8: P7 1.570, H9 0.960
O11: H17 0.968, C18 1.441
C12: H1 1.087, H6 1.091, O16 1.434, C18 1.515
O13: P7 1.465
O16: P7 1.585, C12 1.434
C18: Si4 1.896, O11 1.441, C12 1.515, H15 1.092

Double bond: P7=O13

SMILES: O=P(O)(O)OC[C@H](O)[SiH3]

Atoms in the order of the SMILES: O13, P7, O2, O8, O16, C12, C18, O11, Si4


23
C11H9NO2
O -1.320 -0.229 -0.658
C -1.643 3.281 0.045
C 1.426 -2.551 -1.324
H 2.147 -2.762 -2.100
H 0.980 0.581 0.590
C 0.460 -3.059 0.825
C -0.989 1.011 -0.207
H -2.881 1.787 -0.887
H 0.534 -0.883 -2.371
C 0.386 2.638 0.817
C 1.394 -3.330 -0.171
C 0.208 1.313 0.413
C -1.944 2.014 -0.403
H 2.091 -4.146 -0.051
H -1.175 -1.782 1.433
C -0.440 -2.011 0.674
H -2.353 4.086 -0.083
N -0.490 3.610 0.652
H 0.431 -3.664 1.719
C 0.529 -1.501 -1.484
C -0.392 -1.245 -0.480
H 1.495 3.891 1.625
O 1.550 2.950 1.424

Bonds of each atom but hydrogen, with their lengths:
O1: C7 1.360, C21 1.387
C2: C13 1.377, H17 1.081, N18 1.344
C3: H4 1.080, C11 1.392, C20 1.390
C6: C11 1.392, C16 1.390, H19 1.080
C7: O1 1.360, C12 1.381, C13 1.399
C10: C12 1.397, N18 1.319, O23 1.349
C11: C3 1.392, C6 1.392, H14 1.080
C12: H5 1.078, C7 1.381, C10 1.397
C13: C2 1.377, C7 1.399, H8 1.079
C16: C6 1.390, H15 1.081, C21 1.386
N18: C2 1.344, C10 1.319
C20: C3 1.390, H9 1.081, C21 1.386
C21: O1 1.387, C16 1.386, C20 1.386
O23: C10 1.349, H22 0.964

Aromatic bonds: C2:C13, C2:N18, C3:C11, C3:C20, C6:C11, C6:C16, C7:C12, C7:C13, C10:C12, C10:N18, C16:C21, C20:C21

SMILES: Oc1cc(Oc2ccccc2)ccn1

Atoms in the order of the SMILES: O23, C10, C12, C7, O1, C21, C16, C6, C11, C3, C20, C13, C2, N18


27
C11H11NO4
C 2.596 0.069 -1.714
O -0.340 2.390 0.370
C 1.718 -0.031 -0.637
H 3.388 0.802 -1.679
H 1.283 -2.311 -3.728
O -2.193 1.197 0.815
C -2.848 1.897 -0.251
H 0.535 1.277 2.531
H -0.276 -2.505 -1.806
O -0.233 -1.130 0.318
N -0.752 -1.249 2.594
H 3.132 -0.660 -3.659
H 1.816 0.647 0.199
H -2.837 2.967 -0.058
H -0.956 -2.193 2.877
C -0.265 0.707 2.065
H -3.862 1.518 -0.263
H -2.346 1.695 -1.192
H 1.206 -0.974 1.766
C -1.173 -0.033 3.070
C 1.409 -1.672 -2.866
C 0.533 -1.789 -1.797
C 0.693 -0.968 -0.685
C 2.449 -0.747 -2.827
C 0.154 -0.730 1.606
O -1.912 0.289 3.955
C -0.918 1.540 0.997

Bonds of each atom but hydrogen, with their lengths:
C1: C3 1.393, H4 1.080, C24 1.388
O2: C27 1.204
C3: C1 1.393, H13 1.081, C23 1.390
O6: C7 1.434, C27 1.333
C7: O6 1.434, H14 1.087, H17 1.083, H18 1.085
O10: C23 1.375, C25 1.403
N11: H15 1.006, C20 1.372, C25 1.437
C16: H8 1.087, C20 1.543, C25 1.566, C27 1.504
C20: N11 1.372, C16 1.543, O26 1.197
C21: H5 1.080, C22 1.387, C24 1.392
C22: H9 1.080, C21 1.387, C23 1.391
C23: C3 1.390, O10 1.375, C22 1.391
C24: C1 1.388, H12 1.080, C21 1.392
C25: O10 1.403, N11 1.437, C16 1.566, H19 1.092
O26: C20 1.197
C27: O2 1.204, O6 1.333, C16 1.504

Double bonds: O2=C27, C20=O26
Aromatic bonds: C1:C3, C1:C24, C3:C23, C21:C22, C21:C24, C22:C23

SMILES: COC(=O)[C@H]1C(=O)N[C@H]1Oc1ccccc1

Atoms in the order of the SMILES: C7, O6, C27, O2, C16, C20, O26, N11, C25, O10, C23, C22, C21, C24, C1, C3


23
C5H12BClO4
Cl 1.467 -0.336 -2.892
H 1.733 -1.848 -1.116
H -1.796 -0.622 -1.065
H -0.250 -0.023 2.126
H -0.874 0.609 -1.897
H -0.044 2.061 0.526
O 0.062 -1.395 0.593
C -1.071 0.177 -0.910
O -3.072 1.430 -0.028
C 2.383 0.243 0.381
H 2.360 -0.602 1.068
H -3.363 2.201 0.463
H 2.996 0.003 -0.488
C 0.885 -1.305 -1.523
C 0.233 -0.450 -0.436
H -0.589 -1.734 2.465
B -1.711 1.342 -0.051
H 0.155 -2.013 -1.900
H 2.804 1.108 0.883
H -1.722 -0.792 1.481
O 1.068 0.612 -0.015
O -0.980 2.276 0.612
C -0.669 -0.946 1.723

Bonds of each atom but hydrogen, with their lengths:
Cl1: C14 1.775
O7: C15 1.408, C23 1.419
C8: H3 1.090, H5 1.095, C15 1.523, B17 1.583
O9: H12 0.959, B17 1.364
C10: H11 1.089, H13 1.090, H19 1.085, O21 1.422
C14: Cl1 1.775, H2 1.086, C15 1.529, H18 1.085
C15: O7 1.408, C8 1.523, C14 1.529, O21 1.415
B17: C8 1.583, O9 1.364, O22 1.359
O21: C10 1.422, C15 1.415
O22: H6 0.964, B17 1.359
C23: H4 1.091, O7 1.419, H16 1.085, H20 1.091

SMILES: COC(CCl)(CB(O)O)OC

Atoms in the order of the SMILES: C23, O7, C15, C14, Cl1, C8, B17, O22, O9, O21, C10


24
C9H12O3
C -3.246 -0.082 0.323
C 1.044 -1.266 0.320
H -1.327 -1.183 -1.176
C 1.966 1.035 -0.143
H -1.486 -2.865 -0.638
H 3.010 3.367 -2.084
H -3.518 0.180 -0.700
H -0.419 -2.328 1.529
H 0.189 0.245 -1.118
C 3.104 2.784 -1.176
H 3.037 3.422 -0.299
C -0.352 -1.633 0.697
C -1.474 -1.827 -0.311
C -2.795 -1.518 0.360
H -4.102 0.060 0.976
O 2.013 1.856 -1.200
H 0.407 0.136 2.034
C 0.806 0.102 -0.239
C 0.201 -0.295 1.072
O 2.761 1.055 0.761
H 1.986 -1.686 0.623
H 4.051 2.251 -1.156
H -2.426 0.574 0.617
O -3.426 -2.381 0.929

Bonds of each atom but hydrogen, with their lengths:
C1: H7 1.090, C14 1.506, H15 1.086, H23 1.090
C2: C12 1.492, C18 1.497, C19 1.490, H21 1.075
C4: O16 1.339, C18 1.492, O20 1.204
C10: H6 1.083, H11 1.087, O16 1.432, H22 1.087
C12: C2 1.492, H8 1.086, C13 1.521, C19 1.496
C13: H3 1.088, H5 1.088, C12 1.521, C14 1.514
C14: C1 1.506, C13 1.514, O24 1.211
O16: C4 1.339, C10 1.432
C18: C2 1.497, C4 1.492, H9 1.083, C19 1.497
C19: C2 1.490, C12 1.496, H17 1.074, C18 1.497
O20: C4 1.204
O24: C14 1.211

Double bonds: C4=O20, C14=O24

SMILES: COC(=O)[C@H]1[C@@H]2[C@H](CC(C)=O)[C@H]12

Atoms in the order of the SMILES: C10, O16, C4, O20, C18, C2, C12, C13, C14, C1, O24, C19


31
C13H13NO3S
H 1.228 -0.458 2.533
O 1.359 3.463 0.748
C -1.585 -3.292 2.530
C 1.113 0.386 0.658
H 2.563 2.516 -3.712
H -2.000 -3.728 3.425
H -0.404 2.588 -2.932
H -0.470 3.245 -0.300
C -0.677 -2.249 2.580
C 0.668 2.492 -2.794
H 1.800 1.165 0.961
C 0.779 -0.561 1.553
C 1.339 4.496 -0.243
H -1.760 -3.677 -0.836
H -0.122 -1.837 -0.743
C -1.452 -3.259 0.109
C -0.544 -2.212 0.176
C -0.152 -1.677 1.411
O -3.274 -5.263 0.110
S 0.538 0.536 -0.983
H 2.225 2.213 -1.356
C 1.135 2.211 -1.398
H 0.804 5.392 0.043
C 0.605 3.251 -0.445
O -3.341 -5.338 2.273
C 1.492 2.623 -3.830
H 1.117 2.834 -4.821
C -1.966 -3.776 1.287
N -2.932 -4.876 1.218
H -0.371 -1.855 3.540
H 2.277 4.643 -0.765

Bonds of each atom but hydrogen, with their lengths:
O2: C13 1.432, C24 1.427
C3: H6 1.079, C9 1.384, C28 1.387
C4: H11 1.082, C12 1.345, S20 1.745
C9: C3 1.384, C18 1.403, H30 1.082
C10: H7 1.085, C22 1.499, C26 1.330
C12: H1 1.083, C4 1.345, C18 1.460
C13: O2 1.432, H23 1.082, C24 1.459, H31 1.083
C16: H14 1.078, C17 1.388, C28 1.385
C17: H15 1.079, C16 1.388, C18 1.402
C18: C9 1.403, C12 1.460, C17 1.402
O19: N29 1.222
S20: C4 1.745, C22 1.826
C22: C10 1.499, S20 1.826, H21 1.091, C24 1.507
C24: O2 1.427, H8 1.085, C13 1.459, C22 1.507
O25: N29 1.222
C26: H5 1.083, C10 1.330, H27 1.080
C28: C3 1.387, C16 1.385, N29 1.466
N29: O19 1.222, O25 1.222, C28 1.466

Double bonds: C4=C12, C10=C26, O19=N29
Aromatic bonds: C3:C9, C3:C28, C9:C18, C16:C17, C16:C28, C17:C18

SMILES: C=C[C@H](S/C=C\c1ccc([N+](=O)[O-])cc1)[C@@H]1CO1

Atoms in the order of the SMILES: C26, C10, C22, S20, C4, C12, C18, C9, C3, C28, N29, O19, O25, C16, C17, C24, C13, O2